Deprotonation enthalpies (calculated, gas phase, 298.15 K, machine-learned potential, ±3 kJ/mol):

CCOc1coc(NC)n1:

| ion formed | atom | deprotonation enthalpy (kJ/mol) |
| --- | --- | --- |
| CCOc1coc([N-]C)n1 | N | 1485.2 |

CCOc1csc(O)c1:

| ion formed | atom | deprotonation enthalpy (kJ/mol) |
| --- | --- | --- |
| CCOc1csc([O-])c1 | O | 1408.6 |

CCOc1n[nH]c(Br)c1C(=O)NC(F)(F)F:

| ion formed | atom | deprotonation enthalpy (kJ/mol) |
| --- | --- | --- |
| CCOc1n[n-]c(Br)c1C(=O)NC(F)(F)F | N | 1363.2 |
| CCOc1n[nH]c(Br)c1C(=O)[N-]C(F)(F)F | N | 1410.7 |

CCOc1nc(C(=NO)C(N)=O)c2c(n1)C(NN)N2:

| ion formed | atom | deprotonation enthalpy (kJ/mol) |
| --- | --- | --- |
| CCOc1nc(C(=N[O-])C(N)=O)c2c(n1)C(NN)N2 | O | 1394.1 |
| CCOc1nc(C(=NO)C(N)=O)c2c(n1)C(NN)[N-]2 | N | 1447.9 |
| CCOc1nc(C(=NO)C([NH-])=O)c2c(n1)C(NN)N2 | N | 1463.2 |
| CCOc1nc(C(=NO)C(N)=O)c2c(n1)C(N[NH-])N2 | N | 1540.1 |

CCOc1nc(C(=O)C2CC3CCCCCC3N2)c[nH]1:

| ion formed | atom | deprotonation enthalpy (kJ/mol) |
| --- | --- | --- |
| CCOc1nc(C(=O)C2CC3CCCCCC3N2)c[n-]1 | N | 1394.0 |
| CCOc1nc(C(=O)[C-]2CC3CCCCCC3N2)c[nH]1 | C | 1535.8 |
| CCOc1nc(C(=O)C2CC3CCCCCC3[N-]2)c[nH]1 | N | 1587.6 |

CCOc1nc(F)n[nH]1:

| ion formed | atom | deprotonation enthalpy (kJ/mol) |
| --- | --- | --- |
| CCOc1nc(F)n[n-]1 | N | 1415.0 |

CCOc1nc(NC(=O)Nc2cc[nH]c2)c[nH]1:

| ion formed | atom | deprotonation enthalpy (kJ/mol) |
| --- | --- | --- |
| CCOc1nc(NC(=O)Nc2cc[nH]c2)c[n-]1 | N | 1409.7 |
| CCOc1nc(NC(=O)[N-]c2cc[nH]c2)c[nH]1 | N | 1476.5 |
| CCOc1nc([N-]C(=O)Nc2cc[nH]c2)c[nH]1 | N | 1476.7 |
| CCOc1nc(NC(=O)Nc2cc[n-]c2)c[nH]1 | N | 1495.3 |

CCOc1nc(NC(C)=O)cc(C(O)c2nnc3[nH]nnc3n2)n1:

| ion formed | atom | deprotonation enthalpy (kJ/mol) |
| --- | --- | --- |
| CCOc1nc(NC(C)=O)cc(C(O)c2nnc3[n-]nnc3n2)n1 | N | 1308.0 |
| CCOc1nc([N-]C(C)=O)cc(C(O)c2nnc3[nH]nnc3n2)n1 | N | 1404.9 |
| CCOc1nc(NC(C)=O)cc(C([O-])c2nnc3[nH]nnc3n2)n1 | O | 1462.9 |
| [CH2-]C(=O)Nc1cc(C(O)c2nnc3[nH]nnc3n2)nc(OCC)n1 | C | 1477.3 |

CCOc1nc(S(=O)(=O)CC)n(C(C)=O)n1:

| ion formed | atom | deprotonation enthalpy (kJ/mol) |
| --- | --- | --- |
| [CH2-]C(=O)n1nc(OCC)nc1S(=O)(=O)CC | C | 1441.0 |
| C[CH-]S(=O)(=O)c1nc(OCC)nn1C(C)=O | C | 1494.2 |